Bonds broken and formed (calculated, gas phase, 298.15 K, bond dissociation enthalpies in kcal/mol, from a machine-learned potential, ±0.4 kcal/mol)

C=CCS + hydrogen sulfide, S → SCS + ethylene, C=C; broken C-C in C=CCS 94.6, S-H in hydrogen sulfide, S 90.9; formed C-S in SCS 67.4, C-H in ethylene, C=C 110.5; ΔH 185.5 - 177.9 = 7.6 kcal/mol